## Calculated bond lengths and angles of CS[C@@H]1CC[C@@](C(F)(F)F)(S(N)(=O)=O)CC1 (isolated molecules, atoms numbered as in the SMILES, hydrogens last)

bond,length (Å)
C1-S2,1.801
S2-C3,1.810
C3-C4,1.523
C4-C5,1.527
C5-C6,1.540
C6-C7,1.536
C7-F8,1.328
C7-F9,1.342
C7-F10,1.340
C6-S11,1.825
S11-N12,1.636
S11=O13,1.429
S11=O14,1.425
C6-C15,1.538
C15-C16,1.530
C16-C3,1.524
C1-H17,1.087
C1-H18,1.087
C1-H19,1.088
C3-H20,1.095
C4-H21,1.090
C4-H22,1.090
C5-H23,1.091
C5-H24,1.088
N12-H25,1.010
N12-H26,1.009
C15-H27,1.089
C15-H28,1.092
C16-H29,1.090
C16-H30,1.089

angle,value (degrees)
C1-S2-C3,100.1
S2-C3-C4,113.1
S2-C3-C16,107.8
C4-C3-C16,110.3
C3-C4-C5,110.4
C4-C5-C6,112.8
C5-C6-C7,111.0
C5-C6-S11,105.2
C5-C6-C15,111.5
C7-C6-S11,108.8
C7-C6-C15,111.7
S11-C6-C15,108.3
C6-C7-F8,113.1
C6-C7-F9,111.8